Effects of one substituent, computed (isolated molecules, 298.15 K, ±0.5 kcal/mol)

**Bond dissociation enthalpy**

substituent: molecule; product; bond dissociation enthalpy (kcal/mol)
isopropenyl: C=C(C)C(C=O)c1ccccc1; C=C(C)[CH]C=O + [c]1ccccc1; 82.7
4-methylphenyl: Cc1ccc(C(C=O)c2ccccc2)cc1; Cc1ccc([CH]C=O)cc1 + [c]1ccccc1; 83.0
tert-butyl: CC(C)(C)C(C=O)c1ccccc1; CC(C)(C)[CH]C=O + [c]1ccccc1; 92.0
aminomethyl: NCC(C=O)c1ccccc1; NC[CH]C=O + [c]1ccccc1; 94.4
H: O=CCc1ccccc1; [CH2]C=O + [c]1ccccc1; 95.3
trifluoromethyl: O=CC(c1ccccc1)C(F)(F)F; O=C[CH]C(F)(F)F + [c]1ccccc1; 96.8

2-hydroxyethyl: C=CC(CO)CCCO; C=CC(C[O])CCCO + [H]; 104.7
allyl: C=CCCC(C=C)CO; C=CCCC(C=C)C[O] + [H]; 105.3
methoxy: C=CC(CO)COC; C=CC(C[O])COC + [H]; 105.7
methyl: C=CC(CC)CO; C=CC(CC)C[O] + [H]; 105.8
H: C=CC(C)CO; C=CC(C)C[O] + [H]; 106.0
methylsulfonyl: C=CC(CO)CS(C)(=O)=O; C=CC(C[O])CS(C)(=O)=O + [H]; 106.5

**Proton affinity**

substituent: molecule; product; proton affinity (kcal/mol)
cyanomethyl: N#CCN(CC#N)C(=O)O; N#CCN(CC#N)C(O)=[OH+]; 185.5
H: N#CCNC(=O)O; N#CCNC(O)=[OH+]; 191.3
acetoxy: CC(=O)ON(CC#N)C(=O)O; CC(=O)ON(CC#N)C(O)=[OH+]; 192.7
propynyl: CC#CN(CC#N)C(=O)O; CC#CN(CC#N)C(O)=[OH+]; 195.1
tert-butyl: CC(C)(C)N(CC#N)C(=O)O; CC(C)(C)N(CC#N)C(O)=[OH+]; 199.9
cyclobutyl: N#CCN(C(=O)O)C1CCC1; N#CCN(C(O)=[OH+])C1CCC1; 200.2
trimethylsilyl: C[Si](C)(C)N(CC#N)C(=O)O; C[Si](C)(C)N(CC#N)C(O)=[OH+]; 200.6